## Conformers of CC(C)[C@H]1COC[C@H]1[C@H](C)CC(=O)NC1CCCCC1 (computed, gas phase, atoms numbered as in the SMILES, hydrogens last, from a machine-learned potential, ±0.4 kJ/mol)

{"conformer": "1", "shape": "C1-C2-C4-C5 156°; C7-C8-C9-C10 -48°; C8-C9-C11-C12 64°; C9-C11-C12-O13 -79°; C11-C12-N14-C15 -174°; N14 on C15 equatorial", "relative_energy_kj_per_mol": 0.0}
{"conformer": "2", "shape": "C1-C2-C4-C5 79°; C7-C8-C9-C10 41°; C8-C9-C11-C12 -170°; C9-C11-C12-O13 46°; C11-C12-N14-C15 -176°; N14 on C15 equatorial", "relative_energy_kj_per_mol": 5.0}
{"conformer": "3", "shape": "C1-C2-C4-C5 84°; C7-C8-C9-C10 43°; C8-C9-C11-C12 -171°; C9-C11-C12-O13 51°; C11-C12-N14-C15 179°; N14 on C15 axial", "relative_energy_kj_per_mol": 7.1}
{"conformer": "4", "shape": "C1-C2-C4-C5 177°; C7-C8-C9-C10 49°; C8-C9-C11-C12 -166°; C9-C11-C12-O13 44°; C11-C12-N14-C15 -177°", "relative_energy_kj_per_mol": 12.9}
{"conformer": "5", "shape": "C1-C2-C4-C5 177°; C7-C8-C9-C10 47°; C8-C9-C11-C12 -64°; C9-C11-C12-O13 -45°; C11-C12-N14-C15 178°", "relative_energy_kj_per_mol": 15.0}